Computed bonds broken and formed (isolated molecules, 298.15 K, bond dissociation enthalpies in kcal/mol, from a machine-learned potential, ±0.5 kcal/mol)

CCCCC[N+](=O)[O-] + BrBr (bromine) -> CBr (bromomethane) + O=[N+]([O-])CCCCBr
Broken: C-C in CCCCC[N+](=O)[O-] 89.6, Br-Br in BrBr (bromine) 46.0
Formed: C-Br in CBr (bromomethane) 70.2, C-Br in O=[N+]([O-])CCCCBr 71.7
ΔH = 135.6 - 141.9 = -6.3 kcal/mol